# Geometry and vibrations, computed (gas phase, Å, at the energy minimum)

## Cc1cc(C(C)C)c(S(N)(=O)=O)nc1NO, C9H15N3O3S

Vibrational wavenumbers, cm⁻¹: 14, 42, 60, 82, 122, 137, 154, 182, 197, 224, 235, 252, 256, 267, 270, 284, 310, 326, 369, 377, 424, 446, 448, 494, 530, 554, 558, 606, 642, 686, 719, 732, 779, 802, 885, 896, 919, 933, 937, 978, 1016, 1048, 1063, 1069, 1104, 1107, 1143, 1184, 1201, 1220, 1254, 1294, 1318, 1340, 1382, 1385, 1400, 1410, 1411, 1420, 1428, 1475, 1482, 1489, 1492, 1499, 1509, 1512, 1520, 1604, 1620, 1646, 3031, 3035, 3044, 3096, 3105, 3116, 3121, 3122, 3126, 3133, 3173, 3515, 3533, 3640, 3820
Zero-point energy: 156.9 kcal/mol
Entropy at 298.15 K (vibrations below 60 cm^-1 counted as 60): 547.2 J/(mol K)
Rotational constants (GHz): 0.642, 0.385, 0.271

31
Cc1cc(C(C)C)c(S(N)(=O)=O)nc1NO C9H15N3O3S
N 3.64 -1.14 -0.60
O 3.11 0.21 1.39
S 2.83 0.14 -0.01
H 0.35 2.87 2.90
H 0.68 1.13 2.93
C -1.19 0.21 0.16
H 0.25 -3.39 -1.77
H -0.95 1.73 2.59
H -3.57 -0.90 0.17
N -0.64 -3.07 -1.42
C 0.44 1.97 0.94
H -2.17 -3.66 -2.38
H 1.51 2.16 0.84
H 3.47 -1.98 -0.06
C -1.52 -1.01 -0.41
O -1.50 -3.01 -2.57
C -0.30 3.11 0.25
C -2.94 -1.50 -0.49
H -0.04 3.16 -0.81
H -2.00 0.83 0.53
C -0.44 -1.79 -0.88
H -1.38 3.00 0.33
C 1.09 -0.25 -0.17
C 0.13 0.64 0.29
N 0.82 -1.42 -0.76
O 3.11 1.24 -0.88
H -3.32 -1.43 -1.50
H -0.03 4.06 0.71
H -3.00 -2.54 -0.17
C 0.11 1.92 2.43
H 3.46 -1.28 -1.58

## CC#CNC(=O)NCC, C6H10N2O

Vibrational wavenumbers, cm⁻¹: 26, 39, 74, 83, 89, 199, 212, 261, 316, 356, 386, 407, 451, 469, 499, 677, 763, 775, 834, 918, 973, 1055, 1061, 1110, 1163, 1185, 1269, 1300, 1348, 1399, 1420, 1420, 1449, 1488, 1491, 1498, 1501, 1512, 1574, 1775, 2338, 3042, 3048, 3071, 3112, 3120, 3122, 3126, 3139, 3631, 3647
Zero-point energy: 99.0 kcal/mol
Entropy at 298.15 K (vibrations below 60 cm^-1 counted as 60): 438.5 J/(mol K)
Rotational constants (GHz): 2.804, 0.817, 0.670

19
CC#CNC(=O)NCC C6H10N2O
C -2.00 -1.27 -1.19
C -0.80 -1.27 -1.27
N 0.55 -1.22 -1.32
H 1.06 -1.91 -1.85
C 1.81 1.11 2.14
C -3.46 -1.29 -1.13
H -0.32 0.55 0.12
H 0.73 2.52 0.91
H 2.37 1.86 2.70
H 2.25 1.97 0.22
H -3.85 -0.28 -1.07
C 1.38 1.66 0.79
H -3.87 -1.75 -2.03
H 0.95 0.81 2.74
N 0.66 0.68 -0.01
O 2.56 -0.30 -0.81
C 1.35 -0.26 -0.70
H 2.45 0.24 2.00
H -3.82 -1.85 -0.27

## O=S(=O)(N[C@]12CCC[C@H]1CSC2)c1cccc2cc(F)ccc12, C17H18FNO2S2

Vibrational wavenumbers, cm⁻¹: 24, 26, 45, 77, 94, 114, 119, 140, 141, 163, 211, 214, 256, 280, 299, 304, 319, 331, 356, 368, 409, 430, 438, 464, 469, 488, 515, 534, 547, 591, 606, 624, 637, 647, 688, 704, 723, 745, 754, 761, 784, 804, 817, 830, 838, 852, 882, 886, 904, 908, 939, 952, 959, 976, 980, 1000, 1002, 1016, 1056, 1069, 1082, 1086, 1107, 1132, 1148, 1159, 1170, 1178, 1186, 1219, 1224, 1227, 1239, 1256, 1261, 1265, 1285, 1292, 1298, 1324, 1345, 1358, 1363, 1373, 1385, 1396, 1409, 1439, 1454, 1492, 1494, 1500, 1502, 1509, 1524, 1553, 1622, 1646, 1679, 3044, 3060, 3060, 3064, 3068, 3071, 3098, 3116, 3122, 3133, 3137, 3183, 3204, 3206, 3212, 3217, 3240, 3550
Zero-point energy: 204.5 kcal/mol
Entropy at 298.15 K (vibrations below 60 cm^-1 counted as 60): 596.8 J/(mol K)
Rotational constants (GHz): 0.405, 0.155, 0.139

41
O=S(=O)(N[C@]12CCC[C@H]1CSC2)c1cccc2cc(F)ccc12 C17H18FNO2S2
H 0.30 -3.06 1.59
C -1.42 -2.42 0.40
H 3.27 -0.90 -2.88
C 1.00 3.44 0.80
F 5.32 0.05 -1.67
C 1.74 0.30 -1.96
O -2.44 1.74 -0.94
H 0.82 4.25 1.49
H -2.11 -0.51 2.24
S -1.30 1.09 -1.50
C 4.07 0.49 -1.45
C 2.28 3.00 0.57
C 3.03 -0.12 -2.17
C -0.02 -0.88 1.70
C -1.41 -0.28 1.44
H -1.41 0.80 1.33
H 0.72 -2.19 0.12
H -3.90 -0.08 0.32
O -1.10 1.04 -2.92
C 1.45 1.34 -1.04
C 0.01 -2.23 0.95
H -1.32 -1.07 -1.83
C -0.08 2.84 0.13
H 0.76 -0.22 1.32
N -1.24 -0.48 -1.02
H 0.15 -1.00 2.77
H 3.12 3.45 1.09
C -2.36 -3.05 1.42
H -2.41 -4.13 1.30
C -1.92 -0.99 0.18
C 3.86 1.50 -0.56
H -1.09 3.16 0.32
H 0.95 -0.14 -2.54
C 2.53 1.94 -0.34
H 4.69 1.95 -0.03
C -3.44 -1.02 0.04
H -3.72 -1.25 -0.99
H -2.05 -2.83 2.43
C 0.14 1.81 -0.75
S -4.03 -2.36 1.13
H -1.45 -2.99 -0.53

## N#C[C@H]([SiH3])CC(=O)O, C4H7NO2Si

Vibrational wavenumbers, cm⁻¹: 44, 73, 104, 130, 139, 224, 262, 408, 456, 506, 517, 603, 637, 659, 666, 750, 896, 934, 952, 958, 966, 1012, 1090, 1148, 1173, 1244, 1288, 1331, 1430, 1478, 1819, 2266, 2281, 2282, 2289, 3055, 3074, 3103, 3770
Zero-point energy: 65.8 kcal/mol
Entropy at 298.15 K (vibrations below 60 cm^-1 counted as 60): 405.0 J/(mol K)
Rotational constants (GHz): 2.624, 1.041, 0.844

15
N#C[C@H]([SiH3])CC(=O)O C4H7NO2Si
C -0.86 2.01 0.51
Si -0.66 0.48 -1.75
O 0.89 -2.40 1.33
H 0.99 1.27 -0.09
O 2.01 -1.01 -0.03
C 1.06 -1.24 0.67
N -1.54 2.86 0.90
H -0.47 1.64 -2.63
H 0.04 0.05 1.99
H 1.66 -2.94 1.13
H -1.02 -0.82 0.90
H -2.09 0.15 -1.64
C -0.04 0.92 -0.01
H 0.09 -0.69 -2.24
C -0.07 -0.28 0.95

## CN(C(F)F)[C@]1(OCc2ccccc2)CCC[C@H]2CCCCC[C@H]21, C20H29F2NO

Vibrational wavenumbers, cm⁻¹: 29, 54, 68, 72, 74, 82, 94, 109, 128, 149, 164, 172, 208, 226, 240, 262, 272, 286, 316, 322, 330, 355, 361, 387, 393, 411, 414, 457, 471, 484, 514, 525, 535, 579, 594, 606, 621, 628, 691, 716, 739, 758, 776, 804, 824, 832, 858, 869, 875, 885, 913, 935, 941, 956, 963, 974, 986, 996, 997, 1007, 1011, 1016, 1020, 1039, 1049, 1054, 1068, 1077, 1084, 1096, 1103, 1108, 1128, 1149, 1156, 1162, 1169, 1173, 1189, 1198, 1224, 1230, 1237, 1248, 1255, 1267, 1287, 1293, 1311, 1312, 1322, 1339, 1341, 1350, 1358, 1364, 1370, 1372, 1383, 1387, 1394, 1395, 1399, 1405, 1407, 1414, 1428, 1462, 1483, 1486, 1488, 1489, 1491, 1494, 1498, 1502, 1504, 1509, 1513, 1518, 1533, 1541, 1633, 1653, 3007, 3022, 3030, 3033, 3034, 3037, 3039, 3041, 3043, 3050, 3056, 3058, 3058, 3065, 3073, 3077, 3086, 3093, 3102, 3109, 3113, 3126, 3153, 3170, 3175, 3185, 3194, 3204, 3205
Zero-point energy: 292.9 kcal/mol
Entropy at 298.15 K (vibrations below 60 cm^-1 counted as 60): 639.6 J/(mol K)
Rotational constants (GHz): 0.291, 0.244, 0.177

53
CN(C(F)F)[C@]1(OCc2ccccc2)CCC[C@H]2CCCCC[C@H]21 C20H29F2NO
H -0.01 4.16 0.13
H 0.76 -4.19 1.45
H 1.95 -3.85 0.19
C 0.45 -1.86 2.04
C -0.56 2.31 -0.81
C 0.43 3.46 -0.60
H 0.21 -0.82 2.15
C -3.22 0.01 -1.07
H 0.24 -4.04 -0.23
H 2.83 2.13 1.52
H -4.38 1.75 -1.55
C 1.83 3.07 -0.13
H 2.05 -0.06 1.39
H 0.54 4.03 -1.53
H 1.58 -2.70 -1.73
C -4.16 1.51 0.57
H -1.13 2.13 0.10
H -3.79 1.00 2.62
H -0.27 0.29 0.70
C -3.63 0.73 1.59
H 2.32 3.98 0.24
H 2.42 2.75 -0.98
H 1.39 -1.07 -2.33
F 1.51 -2.16 2.86
C -2.67 -0.77 -0.05
C 0.49 0.12 -0.07
C 1.86 0.54 0.50
H -4.74 2.40 0.81
N 0.70 -2.24 0.74
O -0.69 -1.79 -1.14
C -1.88 -2.01 -0.39
H -3.06 -0.27 -2.10
C -2.89 -0.41 1.28
H -0.69 0.43 -1.83
C 1.89 2.00 0.97
H -2.48 -2.65 -1.04
H 0.89 1.16 -1.94
C 0.93 -3.66 0.52
H 3.75 -1.47 -1.60
C 0.49 -1.39 -0.43
C 2.99 0.21 -0.47
F -0.59 -2.58 2.62
C -3.96 1.15 -0.76
H 3.19 -1.88 0.01
H 1.09 2.17 1.69
H 3.94 0.46 0.00
C 0.05 0.98 -1.26
H -1.67 -2.57 0.52
C 1.61 -1.65 -1.43
C 2.97 -1.27 -0.86
H 2.92 0.81 -1.37
H -2.48 -1.02 2.07
H -1.30 2.63 -1.55